**Bond strengths (computed, isolated molecules, 298.15 K, machine-learned potential, ±0.02 eV)**

**c1noc2c1CNCC2**

bond	radicals formed	bond dissociation enthalpy (eV)
C-H	[c]1noc2c1CNCC2 + hydrogen atom ([H])	5.038
C-H	[CH]1NCCc2oncc21 + hydrogen atom ([H])	3.608
N-H	c1noc2c1C[N]CC2 + hydrogen atom ([H])	4.179
C-H	[CH]1Cc2oncc2CN1 + hydrogen atom ([H])	4.016
C-H	[CH]1CNCc2cnoc21 + hydrogen atom ([H])	3.788

**c1nsc2c1CCNC2**

bond	radicals formed	bond dissociation enthalpy (eV)
C-H	[c]1nsc2c1CCNC2 + hydrogen atom ([H])	4.773
C-H	[CH]1CNCc2sncc21 + hydrogen atom ([H])	3.847
C-H	[CH]1Cc2cnsc2CN1 + hydrogen atom ([H])	4.034
N-H	c1nsc2c1CC[N]C2 + hydrogen atom ([H])	4.159
C-H	[CH]1NCCc2cnsc21 + hydrogen atom ([H])	3.383